Acidities of C#CC1CCC(OC)C(OC)C1 (calculated, isolated molecules, 298.15 K, machine-learned potential, ±2 kJ/mol)

ion formed: atom, deprotonation enthalpy (kJ/mol)
[C-]#CC1CCC(OC)C(OC)C1: C, 1573.1